A relaxed molecule: calculated positions (Å); atoms in no particular order

atom x y z
O1 -0.50 0.93 -1.34
N2 -1.49 0.11 0.54
H3 -1.41 -0.59 1.25
O4 1.91 0.33 -0.59
C5 0.92 -0.16 0.21
C6 -0.44 0.34 -0.28
H7 1.46 0.63 -1.40
H8 -2.40 0.30 0.17
H9 1.11 0.09 1.25
Cl10 0.84 -1.98 0.19

Bonds of each atom but hydrogen, with their lengths:
O1: C6 1.21
N2: H3 1.00, C6 1.35, H8 1.00
O4: C5 1.36, H7 0.97
C5: O4 1.36, C6 1.53, H9 1.09, Cl10 1.82
C6: O1 1.21, N2 1.35, C5 1.53
Cl10: C5 1.82

Double bond: O1=C6

SMILES: NC(=O)[C@H](O)Cl

Atoms in the order of the SMILES: N2, C6, O1, C5, O4, Cl10